## Reaction thermochemistry, computed (gas phase, 298.15 K, ±0.04 eV)

reaction: type | ΔH (eV)
- Cc1ccc(COC(=N)CN(C)C)cc1 + ClCl = Cc1ccc(COC(=N)CN(C)C)c(Cl)c1 + Cl: chlorination of the aromatic ring | -1.286
- N#CCC(=N)OCc1ccc(C(F)(F)F)cc1 + C = CC#N + CC(=N)OCc1ccc(C(F)(F)F)cc1: exchange of groups with methane | -0.044